**Conformers, calculated (gas phase, atoms numbered as in the SMILES, hydrogens last, machine-learned potential, ±0.1 kcal/mol)**

**Cc1ccc([C@@H]2C[C@@H]2CC#N)cc1**

| conformer | shape | ΔE (kcal/mol) |
| --- | --- | --- |
| 1 | C4-C5-C6-C7 -34°; C7-C8-C9-C10 -158° | 0.00 |
| 2 | C4-C5-C6-C7 152°; C7-C8-C9-C10 83° | 0.49 |
| 3 | C4-C5-C6-C7 152°; C7-C8-C9-C10 83° | 0.50 |
| 4 | C4-C5-C6-C7 156°; C7-C8-C9-C10 82° | 0.55 |

**Cc1ccc([C@@H]2C[C@H]2CC#N)cc1**

| conformer | shape | ΔE (kcal/mol) |
| --- | --- | --- |
| 1 | C4-C5-C6-C7 33°; C7-C8-C9-C10 -82° | 0.00 |
| 2 | C4-C5-C6-C7 133°; C7-C8-C9-C10 151° | 0.27 |
| 3 | C4-C5-C6-C7 129°; C7-C8-C9-C10 35° | 0.54 |
| 4 | C4-C5-C6-C7 144°; C7-C8-C9-C10 -83° | 0.85 |

**Cc1ccc([C@@H]2C[C@@H]2Cc2ccccc2)cc1**

| conformer | shape | ΔE (kcal/mol) |
| --- | --- | --- |
| 1 | C4-C5-C6-C7 178°; C7-C8-C9-C10 -154°; C8-C9-C10-C11 104° | 0.00 |
| 2 | C4-C5-C6-C7 173°; C7-C8-C9-C10 -150°; C8-C9-C10-C11 111° | 0.06 |
| 3 | C4-C5-C6-C7 -5°; C7-C8-C9-C10 -150°; C8-C9-C10-C11 112° | 0.12 |
| 4 | C4-C5-C6-C7 158°; C7-C8-C9-C10 -150°; C8-C9-C10-C11 -50° | 0.58 |
| 5 | C4-C5-C6-C7 149°; C7-C8-C9-C10 87°; C8-C9-C10-C11 87° | 1.09 |